Calculated reaction enthalpies from bond strengths (isolated molecules, 298.15 K, bond dissociation enthalpies in kcal/mol, machine-learned potential, ±0.5 kcal/mol)

CS(=O)(=O)OCC1CC1 + Br (hydrogen bromide) -> BrCC1CC1 + CS(=O)(=O)O: ΔH -3.6 kcal/mol
  broken: C-O in CS(=O)(=O)OCC1CC1 86.0, Br-H in Br (hydrogen bromide) 87.2
  formed: C-Br in BrCC1CC1 68.8, O-H in CS(=O)(=O)O 108.0